# Proton affinities (calculated, isolated molecules, 298.15 K, machine-learned potential, ±0.5 kcal/mol)

## CCS(=O)(=O)NC[N+](=O)[O-]

ion formed: atom; proton affinity (kcal/mol)
- CCS(=O)(=[OH+])NC[N+](=O)[O-]: O; 190.3

## CN(C)CNS(=O)(=O)CBr

- C[NH+](C)CNS(=O)(=O)CBr: N; 225.8

## CN(C)CNS(=O)(=O)CC(F)(F)F

- C[NH+](C)CNS(=O)(=O)CC(F)(F)F: N; 224.5